# Conformers of CC(=O)Nc1cc(-c2ccccc2)ccn1 (calculated, gas phase, atoms numbered as in the SMILES, hydrogens last, machine-learned potential, ±0.4 kJ/mol)

conformer,shape,ΔE (kJ/mol)
1,C1-C2-N4-C5 177°; C2-N4-C5-C6 5°; C6-C7-C8-C9 145°,0.00
2,C1-C2-N4-C5 0°; C2-N4-C5-C6 179°; C6-C7-C8-C9 -39°,16.49
3,C1-C2-N4-C5 3°; C2-N4-C5-C6 -25°; C6-C7-C8-C9 142°,20.18
4,C1-C2-N4-C5 2°; C2-N4-C5-C6 -7°; C6-C7-C8-C9 -38°,20.69